**Calculated heats of reaction (isolated molecules, 298.15 K, machine-learned potential, ±3 kJ/mol)**

reaction,type,reaction enthalpy (kJ/mol)
CN(C)c1cc(CO)oc1O = CN(C)c1cc(C=O)oc1O + [H][H] (hydrogen),loss of hydrogen from the alcohol,56.6
CN(C)c1cc(CO)oc1O + C (methane) = CO (methanol) + Cc1cc(N(C)C)c(O)o1,exchange of groups with methane,17.6
CN(C)c1cc(CO)oc1O + ClCl (chlorine) = CN(CCl)c1cc(CO)oc1O + Cl (hydrogen chloride),chlorination of a saturated carbon,-146.5
CN(C)c1cc(CO)oc1O + O[N+](=O)[O-] (nitric acid) = CN(C)c1c(O)oc(CO)c1[N+](=O)[O-] + O (water),nitration of the aromatic ring with nitric acid,-120.7